# Dissociation curves (calculated, isolated molecules, molecules kept rigid in the shapes that they have in contact, zero with the same shapes far apart, machine-learned potential, ±0.4 kJ/mol)

## CSCC(F)F and N, C···N

distance (Å)  interaction energy (kJ/mol)
2.98          -9
3.18          -15
3.38          -17
3.58          -16
3.78          -14
4.08          -11
4.38          -9
4.88          -6
5.38          -4
6.38          -2
7.38          -1
9.38          0

## C=NCC(=C)C and OC=O, N···H

distance (Å)  interaction energy (kJ/mol)
1.34          -17
1.54          -49
1.74          -56
1.94          -52
2.14          -45
2.44          -33
2.74          -24
3.24          -14
3.74          -8
4.74          -3
5.74          -1
7.74          0

## OCO[SiH3] and C=O, H···O

distance (Å)  interaction energy (kJ/mol)
1.52          -9
1.72          -28
1.92          -32
2.12          -30
2.32          -25
2.62          -19
2.92          -14
3.42          -8
3.92          -5
4.92          -2
5.92          -1
7.92          0

## NC(=O)/C=C/Br and O=c1cccc[nH]1, O···H

distance (Å)  interaction energy (kJ/mol)
1.37          -27
1.57          -73
1.77          -83
1.97          -78
2.17          -68
2.47          -52
2.77          -38
3.27          -24
3.77          -15
4.77          -7
5.77          -4
7.77          -2

## OO and O=S=O, O···S

distance (Å)  interaction energy (kJ/mol)
2.37          -7
2.57          -21
2.77          -24
2.97          -23
3.17          -19
3.47          -14
3.77          -10
4.27          -6
4.77          -3
5.77          -1
6.77          -1
8.77          0

## BCCCl and Fc1ccccc1, B···C

distance (Å)  interaction energy (kJ/mol)
2.51          -10
2.71          -20
2.91          -23
3.11          -21
3.31          -19
3.61          -14
3.91          -10
4.41          -6
4.91          -4
5.91          -2
6.91          -1
8.91          0